Computed enthalpies of homolysis of CC(=O)NCOCc1ccncc1 (gas phase, 298.15 K, machine-learned potential, ±2 kJ/mol)

| bond | radicals formed | enthalpy of homolysis (kJ/mol) |
| --- | --- | --- |
| C-H | CC(=O)NCOCc1[c]cncc1 + [H] | 476 |
| N-H | CC(=O)[N]COCc1ccncc1 + [H] | 463 |
| C-H | CC(=O)NCOCc1c[c]ncc1 + [H] | 449 |
| C-C | [CH2]OCNC(C)=O + [c]1ccncc1 | 429 |
| C-H | [CH2]C(=O)NCOCc1ccncc1 + [H] | 414 |
| C-N | C[C]=O + [NH]COCc1ccncc1 | 413 |
| C-N | CC([NH])=O + [CH2]OCc1ccncc1 | 412 |
| C-H | CC(=O)N[CH]OCc1ccncc1 + [H] | 408 |
| C-C | [CH3] + O=[C]NCOCc1ccncc1 | 376 |
| C-O | [CH2]NC(C)=O + [O]Cc1ccncc1 | 355 |
| C-H | CC(=O)NCO[CH]c1ccncc1 + [H] | 354 |
| C-O | CC(=O)NC[O] + [CH2]c1ccncc1 | 319 |